# Effects of one substituent (computed, gas phase, 298.15 K, ±2 kJ/mol)

## Bond dissociation enthalpy

substituent: molecule; product; bond dissociation enthalpy (kJ/mol)
- benzyl: N#CCC(N)CCc1ccccc1; N#C[CH]C(N)CCc1ccccc1 + [H]; 391
- methoxy: COCC(N)CC#N; COCC(N)[CH]C#N + [H]; 393
- hydroxymethyl: N#CCC(N)CCO; N#C[CH]C(N)CCO + [H]; 393
- ethynyl: C#CCC(N)CC#N; C#CCC(N)[CH]C#N + [H]; 393
- H: CC(N)CC#N; CC(N)[CH]C#N + [H]; 394

- isopropenyl: C=C(C)C(Cc1ccc(C#N)cc1)N=O; C=C(C)[CH]N=O + [CH2]c1ccc(C#N)cc1; 175
- dimethylphosphino: CP(C)C(Cc1ccc(C#N)cc1)N=O; CP(C)[CH]N=O + [CH2]c1ccc(C#N)cc1; 190
- H: N#Cc1ccc(CCN=O)cc1; [CH2]c1ccc(C#N)cc1 + [CH2]N=O; 197
- bromo: N#Cc1ccc(CC(Br)N=O)cc1; [CH2]c1ccc(C#N)cc1 + O=N[CH]Br; 202
- chloro: N#Cc1ccc(CC(Cl)N=O)cc1; [CH2]c1ccc(C#N)cc1 + O=N[CH]Cl; 203

## Proton affinity

substituent: molecule; product; proton affinity (kJ/mol)
- fluoro: OC(F)CCCl; [OH2+]C(F)CCCl; 763
- 4-cyanophenyl: N#Cc1ccc(C(O)CCCl)cc1; N#Cc1ccc(C([OH2+])CCCl)cc1; 796
- acetyl: CC(=O)C(O)CCCl; CC(=O)C([OH2+])CCCl; 823
- dimethylphosphino: CP(C)C(O)CCCl; CP(C)C([OH2+])CCCl; 825
- carboxymethyl: O=C(O)CC(O)CCCl; O=C(O)CC([OH2+])CCCl; 855